Computed geometry and vibrations (isolated molecules, Å, at the energy minimum):

**C[C@H]1C[C@H](N)C[C@@]2(Cc3cncnc3)CCCC[C@@H]2O1, C16H25N3O**

Frequencies (harmonic, cm-1): 44, 62, 78, 100, 121, 154, 158, 186, 194, 232, 240, 249, 281, 312, 320, 334, 352, 368, 389, 414, 418, 428, 446, 450, 489, 498, 527, 555, 612, 639, 665, 679, 747, 759, 795, 805, 843, 849, 862, 868, 889, 906, 920, 934, 938, 951, 970, 979, 1004, 1010, 1037, 1039, 1052, 1067, 1073, 1082, 1102, 1110, 1116, 1131, 1133, 1159, 1172, 1182, 1194, 1201, 1214, 1229, 1238, 1263, 1267, 1272, 1290, 1294, 1315, 1328, 1347, 1357, 1371, 1371, 1376, 1386, 1391, 1393, 1398, 1401, 1406, 1408, 1416, 1434, 1448, 1470, 1479, 1486, 1489, 1494, 1498, 1499, 1503, 1506, 1513, 1603, 1633, 1655, 2992, 3010, 3017, 3018, 3020, 3036, 3038, 3039, 3044, 3048, 3066, 3068, 3071, 3077, 3078, 3083, 3092, 3111, 3128, 3136, 3155, 3170, 3188, 3494, 3579
Zero-point energy: 1053 kJ/mol
Entropy at 298.15 K (vibrations below 60 cm^-1 counted as 60): 552.9 J/(mol K)
Rotational constants (GHz): 0.565, 0.263, 0.200

45
C16H25N3O
N 1.2625 -1.1641 2.2744
C 0.7467 -2.8856 -0.1023
H 0.3793 -1.6222 2.0879
H -2.5230 0.3275 -3.3710
H 0.7887 1.4088 -1.9953
H 1.8050 -1.7981 2.8474
H 2.9882 -0.6526 1.2935
H -2.2163 3.0767 0.4819
H 0.4710 1.0400 3.1129
H 0.9075 -3.2119 -2.2343
C 1.9648 -0.9135 1.0126
H 1.6066 -4.4946 -1.2492
H -1.6828 -1.8229 -2.3701
C -0.5865 4.1036 3.0738
H 0.5306 -1.0788 -1.7382
H -1.2752 2.4349 -2.8077
N 0.0889 3.0369 3.4992
H 2.1222 0.4880 -0.5623
N -1.4065 4.1675 2.0262
O -0.3796 -2.0116 -0.1279
H 1.5940 1.1937 0.9432
H 0.5632 -3.5002 0.7807
H -0.4624 5.0138 3.6454
C -0.8744 1.8580 1.6465
H -0.1528 -4.3540 -1.3956
C 2.0641 -2.1385 0.0912
H -2.0352 0.6243 0.3858
H 0.1492 2.4867 -0.7748
C -0.0659 1.9213 2.7813
C -1.0440 0.6013 0.8391
C 0.0118 0.3861 -0.2748
H -0.7889 0.1445 -3.5611
C -1.5816 0.2958 -2.8217
C -0.0393 1.5429 -1.2915
H -2.1827 1.8290 -1.4415
C 1.4455 0.3359 0.2846
C -0.2956 -0.9175 -1.0341
C 0.7761 -3.7918 -1.3201
H 2.4695 -1.8274 -0.8757
H 2.7820 -2.8497 0.5083
C -1.3344 1.6117 -2.0943
H -1.0353 -0.2568 1.5057
C -1.5822 -0.8730 -1.8431
H -2.4333 -0.8020 -1.1632
C -1.5395 3.0375 1.3284

**OCC[C@H]1CCCCSC1, C8H16OS**

Frequencies (harmonic, cm-1): 84, 125, 149, 189, 212, 255, 267, 281, 346, 356, 403, 469, 485, 527, 613, 670, 703, 751, 803, 822, 856, 892, 914, 941, 977, 995, 1045, 1052, 1077, 1114, 1122, 1131, 1176, 1198, 1213, 1244, 1259, 1274, 1296, 1310, 1335, 1345, 1370, 1383, 1393, 1397, 1404, 1420, 1436, 1461, 1467, 1480, 1484, 1498, 1504, 1514, 2993, 3004, 3016, 3019, 3020, 3036, 3040, 3049, 3068, 3068, 3073, 3085, 3097, 3099, 3100, 3736
Zero-point energy: 616 kJ/mol
Entropy at 298.15 K (vibrations below 60 cm^-1 counted as 60): 412.2 J/(mol K)
Rotational constants (GHz): 1.597, 0.906, 0.775

26
C8H16OS
O 1.7558 1.7056 1.2536
S 0.2897 1.0422 -1.6091
C -2.3006 0.7471 -0.5067
H -0.0463 -1.2861 -1.7558
H -2.0294 -1.3933 -0.3299
H 2.8093 0.7129 -0.2234
H 3.4557 0.6354 1.4054
C 2.5311 0.5984 0.8301
H -0.7282 -1.0004 1.9905
H 1.1226 1.8828 0.5484
H 1.7059 -0.8855 2.1309
C 1.8776 -0.7589 1.0594
H 1.6467 -0.8890 -1.5526
C 0.6465 -0.6796 -1.1717
H -2.1569 1.6242 0.1286
H -1.7066 0.1137 -2.4883
C 0.5650 -1.0438 0.3133
H -3.3583 0.7289 -0.7844
C -0.6401 -0.4503 1.0511
H 2.6160 -1.5117 0.7661
H -2.7756 -0.6225 1.0453
H -0.4298 0.5807 1.3344
H 0.4325 -2.1319 0.3284
C -1.5062 0.9291 -1.7902
C -1.9794 -0.5055 0.3088
H -1.7971 1.8574 -2.2821

**C=C/C=C(/CC#N)C(=O)CN, C8H10N2O**

Frequencies (harmonic, cm-1): 34, 53, 87, 123, 128, 182, 212, 241, 262, 283, 361, 371, 388, 416, 478, 518, 639, 684, 700, 752, 871, 907, 922, 944, 954, 962, 1009, 1032, 1077, 1126, 1152, 1198, 1235, 1259, 1318, 1319, 1329, 1383, 1413, 1462, 1471, 1507, 1629, 1666, 1675, 1743, 2293, 3040, 3062, 3091, 3118, 3131, 3146, 3224, 3248, 3512, 3596
Zero-point energy: 442 kJ/mol
Entropy at 298.15 K (vibrations below 60 cm^-1 counted as 60): 450.2 J/(mol K)
Rotational constants (GHz): 1.424, 0.755, 0.602

21
C8H10N2O
H 0.2920 -2.7929 2.2461
H 0.4885 -0.5021 2.6211
H -2.4509 1.5860 -3.5943
N -0.0469 -2.1848 1.5139
C 0.3297 0.2725 -0.1457
H 1.8431 -1.1205 0.4523
H -2.1645 0.9144 -1.2536
C 1.7699 -0.0721 0.1609
H 2.3818 0.0807 -0.7264
C -0.6796 0.1129 0.9443
C -1.3166 0.9820 -1.9169
N 2.7375 1.3695 2.1255
O -1.7236 0.7340 0.9551
H -0.8769 -2.6205 1.1346
C -0.3751 -0.8703 2.0638
C -1.4749 1.3567 -3.1936
C 2.3239 0.7411 1.2473
C -0.0003 0.6714 -1.3914
H -1.2377 -0.8527 2.7314
H -0.6274 1.4479 -3.8606
H 0.8079 0.7468 -2.1137

**C=C/C=C(\CC#N)C(=O)CN, C8H10N2O**

Frequencies (harmonic, cm-1): 32, 55, 74, 90, 126, 156, 177, 220, 237, 323, 348, 355, 381, 400, 454, 540, 623, 670, 718, 814, 888, 906, 934, 946, 952, 959, 997, 1012, 1016, 1146, 1176, 1186, 1234, 1276, 1319, 1334, 1364, 1400, 1408, 1462, 1474, 1476, 1637, 1681, 1686, 1728, 2296, 3044, 3068, 3090, 3125, 3151, 3174, 3186, 3251, 3508, 3584
Zero-point energy: 442 kJ/mol
Entropy at 298.15 K (vibrations below 60 cm^-1 counted as 60): 459.2 J/(mol K)
Rotational constants (GHz): 1.385, 0.719, 0.513

21
C8H10N2O
C 1.5210 -0.0474 -0.0325
C 0.1481 -0.0861 0.5363
H 3.6981 0.8756 -1.2678
O 2.4721 -0.4100 0.6337
H 1.3723 1.4884 -1.5091
H -0.7626 0.7346 -1.1676
C -0.9167 0.3468 -0.1681
H 1.0387 -0.7779 2.3372
C -3.2947 0.8026 -0.4592
H -2.5022 -0.0666 1.2757
C -0.6772 -1.9077 1.9880
H 3.4113 -0.5577 -1.9355
H -3.1119 1.2015 -1.4481
C 0.0352 -0.6304 1.9428
N -1.2610 -2.9054 2.0112
N 3.0948 0.4032 -1.9288
C -2.2893 0.3394 0.2956
H -4.3152 0.7859 -0.1080
H 1.0946 -0.1206 -2.1300
C 1.7296 0.4578 -1.4575
H -0.4850 0.0737 2.5919

**c1ccc(CC2=NOCC2)cc1, C10H11NO**

Frequencies (harmonic, cm-1): 26, 48, 61, 141, 212, 269, 325, 354, 411, 471, 486, 595, 627, 641, 711, 731, 785, 824, 854, 862, 890, 898, 930, 961, 973, 990, 1008, 1019, 1028, 1050, 1079, 1102, 1172, 1182, 1200, 1202, 1225, 1236, 1272, 1317, 1338, 1360, 1374, 1387, 1476, 1486, 1489, 1522, 1533, 1634, 1653, 1670, 3040, 3044, 3047, 3104, 3117, 3138, 3171, 3173, 3187, 3197, 3208
Zero-point energy: 500 kJ/mol
Entropy at 298.15 K (vibrations below 60 cm^-1 counted as 60): 420.9 J/(mol K)
Rotational constants (GHz): 2.271, 0.512, 0.498

23
C10H11NO
C -2.9302 -1.3408 -0.5395
H -1.4063 -1.6440 -2.0870
H -0.3052 2.0492 -1.3562
C 0.8634 0.7223 -0.1281
H 3.2459 0.0365 2.8538
N -2.4770 0.8740 -0.9730
H -3.5485 -2.0958 -1.0152
C 2.0866 0.0900 -0.3310
H 1.0713 1.1588 3.2321
C 0.5048 1.1003 1.1666
H 0.3875 0.6700 -2.2107
H 3.8912 -0.6480 0.5652
H 2.3733 -0.2074 -1.3316
C 1.3582 0.8562 2.2350
C 2.5812 0.2256 2.0229
H -0.4483 1.5869 1.3315
C -1.3687 0.2505 -1.1008
H -2.9334 -1.4860 0.5426
C -0.0822 0.9856 -1.2768
H -0.7751 -1.7249 -0.4363
O -3.5191 -0.0559 -0.8260
C 2.9435 -0.1577 0.7381
C -1.5129 -1.2454 -1.0757